Isomers, computed (isolated molecules, 298.15 K, ±1.1 kJ/mol):

C10H13N:

isomer	relative enthalpy (kJ/mol)
C=C(C)/C(=C\CC#N)C1CC1	0
C=C(C)/C(=C/CC#N)C1CC1	1

C16H27N3O2S:

isomer	relative enthalpy (kJ/mol)
C[C@H]1C[C@H]2CCCO[C@]2(/C=N/[C@@H]2CN(C=O)C(C)(C)N2)CS1	0
C[C@H]1C[C@H]2CCCO[C@@]2(/C=N/[C@@H]2CN(C=O)C(C)(C)N2)CS1	10
C[C@H]1C[C@@H]2CCCO[C@]2(/C=N/[C@H]2CN(C=O)C(C)(C)N2)CS1	22
C[C@H]1C[C@@H]2CCCO[C@]2(/C=N\[C@H]2CN(C=O)C(C)(C)N2)CS1	34